**Bonds broken and formed (computed, isolated molecules, 298.15 K, bond dissociation enthalpies in kJ/mol, ±2 kJ/mol)**

C=CCOCC=CC(=O)O + CCl (chloromethane) → CCOCC=CC(=O)O + C=CCl (vinyl chloride); broken C-C in C=CCOCC=CC(=O)O 407.3, C-Cl in CCl (chloromethane) 349.7; formed C-C in CCOCC=CC(=O)O 368.4, C-Cl in C=CCl (vinyl chloride) 396.0; ΔH 757.0 - 764.4 = -7.4 kJ/mol